Reaction enthalpies from bond strengths, computed (isolated molecules, 298.15 K, bond dissociation enthalpies in kJ/mol, ±2 kJ/mol)

CS(=O)(=O)c1cnc(Br)cn1 + ClCl -> Cl + CS(=O)(=O)c1cnc(Br)c(Cl)n1: ΔH -114.3 kJ/mol
  broken: H-C in CS(=O)(=O)c1cnc(Br)cn1 459.7, Cl-Cl in ClCl 242.0
  formed: H-Cl in Cl 431.1, C-Cl in CS(=O)(=O)c1cnc(Br)c(Cl)n1 384.9